## Proton affinities, computed (gas phase, 298.15 K, machine-learned potential, ±0.5 kcal/mol)

### CC(=O)OCC(=O)N=Cc1ccc(N)cc1

{"ion_formed": "CC(=O)OCC(=O)[NH+]=Cc1ccc(N)cc1", "atom": "N", "proton_affinity_kcal_per_mol": 236.5}
{"ion_formed": "CC(=O)OCC(=[OH+])N=Cc1ccc(N)cc1", "atom": "O", "proton_affinity_kcal_per_mol": 225.8}
{"ion_formed": "CC(=O)OCC(=O)N=Cc1ccc([NH3+])cc1", "atom": "N", "proton_affinity_kcal_per_mol": 205.3}

### CC(C)(C)C=NC(=O)CCC#N

{"ion_formed": "CC(C)(C)C=[NH+]C(=O)CCC#N", "atom": "N", "proton_affinity_kcal_per_mol": 217.7}
{"ion_formed": "CC(C)(C)C=NC(=[OH+])CCC#N", "atom": "O", "proton_affinity_kcal_per_mol": 207.2}
{"ion_formed": "CC(C)(C)C=NC(=O)CCC#[NH+]", "atom": "N", "proton_affinity_kcal_per_mol": 193.4}

### CC(C)(C)CC(=O)N=C[N+](=O)[O-]

{"ion_formed": "CC(C)(C)CC(=[OH+])N=C[N+](=O)[O-]", "atom": "O", "proton_affinity_kcal_per_mol": 196.4}
{"ion_formed": "CC(C)(C)CC(=O)[NH+]=C[N+](=O)[O-]", "atom": "N", "proton_affinity_kcal_per_mol": 192.8}

### CC(C)C=NC(=O)CC(F)(F)F

{"ion_formed": "CC(C)C=[NH+]C(=O)CC(F)(F)F", "atom": "N", "proton_affinity_kcal_per_mol": 212.6}
{"ion_formed": "CC(C)C=NC(=[OH+])CC(F)(F)F", "atom": "O", "proton_affinity_kcal_per_mol": 203.0}

### CC(C)C=NC(=O)CC(F)F

{"ion_formed": "CC(C)C=[NH+]C(=O)CC(F)F", "atom": "N", "proton_affinity_kcal_per_mol": 216.4}
{"ion_formed": "CC(C)C=NC(=[OH+])CC(F)F", "atom": "O", "proton_affinity_kcal_per_mol": 206.4}

### CC(C)C=NC(=O)CN(C)C

{"ion_formed": "CC(C)C=NC(=O)C[NH+](C)C", "atom": "N", "proton_affinity_kcal_per_mol": 233.3}
{"ion_formed": "CC(C)C=[NH+]C(=O)CN(C)C", "atom": "N", "proton_affinity_kcal_per_mol": 226.3}

### CC(C)C=NC(=O)Cc1ccc([N+](=O)[O-])cc1

{"ion_formed": "CC(C)C=[NH+]C(=O)Cc1ccc([N+](=O)[O-])cc1", "atom": "N", "proton_affinity_kcal_per_mol": 214.5}
{"ion_formed": "CC(C)C=NC(=[OH+])Cc1ccc([N+](=O)[O-])cc1", "atom": "O", "proton_affinity_kcal_per_mol": 206.4}

### CC(C)CC(=O)N=CC#N

{"ion_formed": "CC(C)CC(=O)[NH+]=CC#N", "atom": "N", "proton_affinity_kcal_per_mol": 196.5}
{"ion_formed": "CC(C)CC(=[OH+])N=CC#N", "atom": "O", "proton_affinity_kcal_per_mol": 193.0}
{"ion_formed": "CC(C)CC(=O)N=CC#[NH+]", "atom": "N", "proton_affinity_kcal_per_mol": 179.9}